Computed conformers (isolated molecules, atoms numbered as in the SMILES, hydrogens last, ±0.1 kcal/mol)

**C=C(C)CN**

conformer	shape	energy above the lowest (kcal/mol)
1	C1-C2-C4-N5 0°; C2-C4-N5-H13 59°	0.00
2	C1-C2-C4-N5 120°; C2-C4-N5-H13 175°	0.34
3	C1-C2-C4-N5 -6°; C2-C4-N5-H13 -67°	0.57
4	C1-C2-C4-N5 115°; C2-C4-N5-H13 -53°	0.61
5	C1-C2-C4-N5 126°; C2-C4-N5-H13 -174°	1.87

**COC(=O)c1nccc(CO)n1**

conformer	shape	energy above the lowest (kcal/mol)
1	C1-O2-C3-O4 0°; O2-C3-C5-N6 1°; C8-C9-C10-O11 180°; C9-C10-O11-H20 0°; hydrogen bond O11-H···N12 2.00 Å	0.00
2	C1-O2-C3-O4 0°; O2-C3-C5-N6 -178°; C8-C9-C10-O11 -179°; C9-C10-O11-H20 -1°; hydrogen bond O11-H···N12 1.99 Å	0.22
3	C1-O2-C3-O4 0°; O2-C3-C5-N6 -161°; C8-C9-C10-O11 178°; C9-C10-O11-H20 1°; hydrogen bond O11-H···N12 1.99 Å	0.23
4	C1-O2-C3-O4 0°; O2-C3-C5-N6 0°; C8-C9-C10-O11 0°; C9-C10-O11-H20 -179°	1.46
5	C1-O2-C3-O4 0°; O2-C3-C5-N6 -175°; C8-C9-C10-O11 0°; C9-C10-O11-H20 -178°	1.66